Reaction energies, computed (gas phase, 298.15 K, ±0.4 to 0.9 kcal/mol):

{"reaction": "O=C=CC1CO1 + O ⇌ O=C=CC(O)CO", "delta_h_kcal_per_mol": -23.5}
{"reaction": "O=C=CC1CO1 + ClCl ⇌ O=C=CC1(Cl)CO1 + Cl", "delta_h_kcal_per_mol": -29.8}
{"reaction": "O=C=CC1CO1 + ClCl ⇌ O=C=CC1OC1Cl + Cl", "delta_h_kcal_per_mol": -31.1}
{"reaction": "O=C=CC1CO1 + C ⇌ C=C=O + CC1CO1", "delta_h_kcal_per_mol": 0.5}
{"reaction": "O=C=CC=O + OO ⇌ O=C=CC(=O)O + O", "delta_h_kcal_per_mol": -86.8}
{"reaction": "O=C=CC=O + CO ⇌ COC(O)C=C=O", "delta_h_kcal_per_mol": -6.0}
{"reaction": "O=C=CC=O + C#N ⇌ N#CC(O)C=C=O", "delta_h_kcal_per_mol": -3.8}
{"reaction": "O=C=CC=O + C ⇌ C=O + CC=C=O", "delta_h_kcal_per_mol": 16.7}
{"reaction": "O=C=CC=O + O ⇌ O=C=CC(O)O", "delta_h_kcal_per_mol": -1.0}
{"reaction": "O=C=CC=O + [H][H] ⇌ O=C=CCO", "delta_h_kcal_per_mol": -11.4}
{"reaction": "O=C=CC=O + NO ⇌ O=C=CC=NO + O", "delta_h_kcal_per_mol": -12.8}
{"reaction": "O=C=CC=O + CN ⇌ CN=CC=C=O + O", "delta_h_kcal_per_mol": -2.9}
{"reaction": "O=C=CCC(=O)O + CN ⇌ CNC(=O)CC=C=O + O", "delta_h_kcal_per_mol": -6.4}
{"reaction": "O=C=CCC(=O)O + C ⇌ CC(=O)O + CC=C=O", "delta_h_kcal_per_mol": 1.0}
{"reaction": "O=C=CCC(=O)O + C ⇌ CCC=C=O + O=CO", "delta_h_kcal_per_mol": 8.2}
{"reaction": "O=C=CCC(=O)O + CO ⇌ COC(=O)CC=C=O + O", "delta_h_kcal_per_mol": -5.0}
{"reaction": "O=C=CCC(=O)O ⇌ CC=C=O + O=C=O", "delta_h_kcal_per_mol": -8.1}
{"reaction": "O=C=CCC(=O)O + ClCl ⇌ O=C=CC(Cl)C(=O)O + Cl", "delta_h_kcal_per_mol": -25.5}
{"reaction": "O=C=CCF + ClCl ⇌ O=C=CC(F)Cl + Cl", "delta_h_kcal_per_mol": -28.9}
{"reaction": "O=C=CCF + C ⇌ CC=C=O + CF", "delta_h_kcal_per_mol": 6.1}
{"reaction": "O=C=CCF + C ⇌ C=C=O + CCF", "delta_h_kcal_per_mol": 0.6}
{"reaction": "O=C=CCO + ClCl ⇌ O=C=CC(O)Cl + Cl", "delta_h_kcal_per_mol": -31.8}
{"reaction": "O=C=CCO + C ⇌ CC=C=O + CO", "delta_h_kcal_per_mol": 6.4}
{"reaction": "O=C=CCO ⇌ O=C=CC=O + [H][H]", "delta_h_kcal_per_mol": 11.4}
{"reaction": "O=C=CCO + C ⇌ C=C=O + CCO", "delta_h_kcal_per_mol": 1.6}
{"reaction": "O=C=Cc1ccc(C(F)(F)F)cc1 + C ⇌ Cc1ccc(C=C=O)cc1 + FC(F)F", "delta_h_kcal_per_mol": 5.8}
{"reaction": "O=C=Cc1ccc(C(F)(F)F)cc1 + ClCl ⇌ O=C=Cc1ccc(C(F)(F)F)cc1Cl + Cl", "delta_h_kcal_per_mol": -28.8}
{"reaction": "O=C=Cc1ccc(C(F)(F)F)cc1 + C ⇌ C=C=O + Cc1ccc(C(F)(F)F)cc1", "delta_h_kcal_per_mol": 3.5}
{"reaction": "O=C=Cc1ccc(C(F)(F)F)cc1 + O[N+](=O)[O-] ⇌ O=C=Cc1ccc(C(F)(F)F)c([N+](=O)[O-])c1 + O", "delta_h_kcal_per_mol": -21.9}
{"reaction": "O=C=Cc1ccc(C(F)(F)F)cc1 + O[N+](=O)[O-] ⇌ O=C=Cc1ccc(C(F)(F)F)cc1[N+](=O)[O-] + O", "delta_h_kcal_per_mol": -26.1}
{"reaction": "O=C=Cc1ccc(C(F)(F)F)cc1 + ClCl ⇌ O=C=Cc1ccc(C(F)(F)F)c(Cl)c1 + Cl", "delta_h_kcal_per_mol": -26.1}
{"reaction": "O=C=Cc1ccc(F)cc1 + O[N+](=O)[O-] ⇌ O=C=Cc1ccc(F)cc1[N+](=O)[O-] + O", "delta_h_kcal_per_mol": -27.9}
{"reaction": "O=C=Cc1ccc(F)cc1 + O[N+](=O)[O-] ⇌ O=C=Cc1ccc(F)c([N+](=O)[O-])c1 + O", "delta_h_kcal_per_mol": -23.1}
{"reaction": "O=C=Cc1ccc(F)cc1 + ClCl ⇌ O=C=Cc1ccc(F)cc1Cl + Cl", "delta_h_kcal_per_mol": -28.9}
{"reaction": "O=C=Cc1ccc(F)cc1 + C ⇌ C=C=O + Cc1ccc(F)cc1", "delta_h_kcal_per_mol": 3.2}
{"reaction": "O=C=Cc1ccc(F)cc1 + ClCl ⇌ O=C=Cc1ccc(F)c(Cl)c1 + Cl", "delta_h_kcal_per_mol": -26.6}